## Heats of reaction, calculated (gas phase, 298.15 K, machine-learned potential, ±0.7 kcal/mol)

reaction	type	reaction enthalpy (kcal/mol)
C1CNC2COCNC2C1 + ClCl (chlorine) → ClC12COCNC1CCCN2 + Cl (hydrogen chloride)	chlorination of a saturated carbon	-39.9
C1CNC2COCNC2C1 + ClCl (chlorine) → ClC1CCNC2COCNC12 + Cl (hydrogen chloride)	chlorination of a saturated carbon	-34.0
C1CNC2COCNCC2C1 + ClCl (chlorine) → ClC12COCNCC1CCCN2 + Cl (hydrogen chloride)	chlorination of a saturated carbon	-36.4
C1CNC2COCNCC2C1 + ClCl (chlorine) → ClC1NCOCC2NCCCC12 + Cl (hydrogen chloride)	chlorination of a saturated carbon	-30.0
C1CNC2NCCCC2OC1 + ClCl (chlorine) → ClC12NCCCOC1CCCN2 + Cl (hydrogen chloride)	chlorination of a saturated carbon	-36.1
C1CNC2NCCCC2OC1 + ClCl (chlorine) → ClC1CCNC2NCCCC2O1 + Cl (hydrogen chloride)	chlorination of a saturated carbon	-32.5
C1CNC2NCSC2C1 + ClCl (chlorine) → ClC1CCNC2NCSC12 + Cl (hydrogen chloride)	chlorination of a saturated carbon	-29.0
C1CNC2NCSC2C1 + OO (hydrogen peroxide) → O=S1CNC2NCCCC21 + O (water)	oxidation of the sulfur atom with hydrogen peroxide	-48.9
C1CNC2OCC2C1 + ClCl (chlorine) → ClC12CCCNC1OC2 + Cl (hydrogen chloride)	chlorination of a saturated carbon	-34.9
C1CNC2OCC2C1 + ClCl (chlorine) → ClC1CNC2OCC2C1 + Cl (hydrogen chloride)	chlorination of a saturated carbon	-33.5
C1CNC2OCCC2C1 + ClCl (chlorine) → ClC1COC2NCCCC12 + Cl (hydrogen chloride)	chlorination of a saturated carbon	-29.6
C1CNC2OCCC2C1 + ClCl (chlorine) → ClC12CCCNC1OCC2 + Cl (hydrogen chloride)	chlorination of a saturated carbon	-31.3